Geometry and vibrations (computed, isolated molecules, Å, at the energy minimum)

O=[N+]([O-])c1ccc(Cc2ccccc2)cn1, C12H10N2O2

Harmonic vibrations (cm^-1): 9, 22, 29, 41, 108, 182, 218, 286, 300, 359, 390, 409, 417, 477, 486, 529, 592, 628, 641, 663, 700, 713, 762, 781, 829, 830, 858, 874, 879, 922, 940, 958, 988, 1001, 1008, 1019, 1042, 1050, 1100, 1131, 1172, 1175, 1184, 1200, 1228, 1238, 1291, 1325, 1338, 1342, 1365, 1382, 1427, 1486, 1491, 1503, 1533, 1604, 1631, 1634, 1649, 1654, 3048, 3096, 3169, 3170, 3171, 3187, 3188, 3198, 3210, 3248
Zero-point energy: 525 kJ/mol
Entropy at 298.15 K (vibrations below 60 cm^-1 counted as 60): 477.0 J/(mol K)
Rotational constants (GHz): 1.397, 0.235, 0.232

26
O=[N+]([O-])c1ccc(Cc2ccccc2)cn1
C -1.5451 0.1045 0.6860
H -0.0342 -1.9868 -0.2414
H -0.0749 3.2672 -2.3999
H -1.9147 0.8811 1.3567
C -1.1390 1.6413 -3.3163
O 3.9672 -0.9517 3.6051
H -2.2733 -0.7075 0.7017
N 1.6064 -0.1695 2.7481
H -0.3240 2.3861 -0.1120
H 2.1835 -2.7437 0.6691
C -1.9638 -0.0416 -1.8020
H -2.2422 -0.0937 -3.9289
C -0.6035 2.3387 -2.2370
C 0.4215 0.2160 2.2694
C -1.8198 0.4510 -3.0966
H -0.0374 1.0617 2.7668
N 3.4876 -1.6112 2.7070
C -0.7471 1.8435 -0.9482
C -0.2216 -0.3999 1.1986
C 2.1684 -1.1972 2.1571
H -1.0271 2.0256 -4.3201
H -2.5020 -0.9660 -1.6345
C 1.6464 -1.9090 1.0874
C 0.4207 -1.4843 0.6021
O 3.9974 -2.6031 2.1992
C -1.4294 0.6483 -0.7175

C[C@H](/C=N/O)[C@H]1CCCC[C@H]1NN, C9H19N3O

Harmonic vibrations (cm^-1): 38, 70, 93, 126, 149, 180, 202, 211, 221, 276, 288, 308, 320, 344, 358, 397, 416, 465, 482, 552, 576, 633, 650, 789, 817, 845, 876, 894, 915, 931, 958, 963, 968, 986, 1016, 1039, 1058, 1068, 1081, 1105, 1122, 1141, 1170, 1197, 1207, 1228, 1265, 1280, 1281, 1309, 1312, 1327, 1348, 1353, 1365, 1377, 1386, 1393, 1406, 1412, 1416, 1450, 1484, 1490, 1493, 1503, 1505, 1511, 1544, 1680, 1701, 2897, 3002, 3013, 3030, 3030, 3036, 3040, 3042, 3072, 3075, 3082, 3090, 3111, 3115, 3121, 3409, 3542, 3562, 3842
Zero-point energy: 756 kJ/mol
Entropy at 298.15 K (vibrations below 60 cm^-1 counted as 60): 482.4 J/(mol K)
Rotational constants (GHz): 1.000, 0.572, 0.455

32
C[C@H](/C=N/O)[C@H]1CCCC[C@H]1NN
H 1.9874 2.1083 1.8553
H -3.6019 0.8513 -0.7937
H -1.7601 2.4743 -0.5255
C 1.6170 0.3326 0.6747
C 0.1302 0.6617 0.4112
N -0.6108 -1.6581 0.0089
H -2.2297 -2.8039 0.1149
H -1.8019 1.8979 -2.1840
C -2.5730 0.4936 -0.7331
H 0.0171 0.3008 -1.7096
C -0.1579 1.1270 -1.0176
H 2.3706 2.3014 0.1446
O 3.2743 -2.0585 -1.4902
C 2.2844 -0.3781 -0.4622
H -1.3735 -2.7843 1.5041
H -0.1117 1.4959 1.0800
N -1.2913 -2.8159 0.4893
C -2.2700 0.0200 0.6842
H 1.6716 -0.3314 1.5414
H -0.6390 -0.6924 1.8882
H -2.4783 -0.3499 -1.4194
H -2.9594 -0.7718 0.9816
H 0.3703 -1.9001 0.0058
N 2.6493 -1.5899 -0.3245
H 0.5243 1.9352 -1.2923
C -0.8272 -0.4649 0.8237
C -1.6042 1.5926 -1.1556
C 2.4064 1.6062 0.9844
H -2.4211 0.8433 1.3882
H 3.4519 1.3787 1.1881
H 2.4800 0.1478 -1.3948
H 3.4761 -2.9695 -1.2660

C[C@H](/C=N/O)[C@H]1CCCC[C@@H]1NN, C9H19N3O

Harmonic vibrations (cm^-1): 45, 65, 92, 133, 145, 180, 189, 231, 238, 260, 270, 305, 310, 331, 380, 391, 431, 442, 484, 507, 547, 633, 644, 786, 807, 846, 858, 891, 913, 940, 955, 959, 964, 989, 1026, 1032, 1046, 1080, 1080, 1098, 1124, 1163, 1172, 1189, 1218, 1236, 1264, 1275, 1283, 1307, 1314, 1317, 1338, 1352, 1356, 1376, 1381, 1389, 1398, 1405, 1412, 1449, 1491, 1492, 1498, 1504, 1510, 1514, 1519, 1674, 1699, 3005, 3008, 3016, 3020, 3023, 3038, 3041, 3050, 3074, 3075, 3079, 3094, 3110, 3116, 3120, 3455, 3492, 3576, 3847
Zero-point energy: 756 kJ/mol
Entropy at 298.15 K (vibrations below 60 cm^-1 counted as 60): 484.2 J/(mol K)
Rotational constants (GHz): 0.948, 0.556, 0.492

32
C[C@H](/C=N/O)[C@H]1CCCC[C@@H]1NN
N -0.7736 -2.2216 1.9419
H -2.1915 -1.5424 0.6285
C 0.1260 -0.0671 -0.5428
H 1.1332 2.6516 1.3356
H -0.0336 3.8721 -0.5253
H 0.1800 -2.1288 -2.3333
C -0.5178 -2.3381 -1.5224
O -1.8686 -2.3399 2.8140
C -1.0612 0.6372 -1.2029
H -1.1489 2.8975 0.4150
C -1.1426 -1.7726 0.8088
H -1.4640 -2.6903 3.6102
N 2.7799 -0.1350 0.6500
H -1.5174 -2.0679 -1.8607
H -1.5923 2.5737 -1.9920
C -0.3025 2.8445 -0.2770
H -1.3523 0.1143 -2.1148
H 0.0815 2.1137 -2.2600
H 1.3186 -0.7762 1.8983
H 3.5985 -0.0404 1.2331
H -0.5104 -3.4099 -1.3300
C -0.7314 2.0899 -1.5281
H 0.9703 -0.0169 -1.2399
H -1.9258 0.6102 -0.5303
H 0.8074 -1.9933 0.1136
H -0.3105 0.6817 1.4220
C 0.5393 0.6935 0.7295
H 2.7829 -1.0772 0.2735
N 1.6376 0.0909 1.4819
C 0.8656 2.1457 0.4075
C -0.1226 -1.5639 -0.2653
H 1.7464 2.1653 -0.2384

C[C@H](/C=N/O)[C@@H]1CCCC[C@@H]1NN, C9H19N3O

Harmonic vibrations (cm^-1): 41, 65, 89, 113, 160, 171, 194, 207, 236, 256, 265, 295, 316, 324, 353, 392, 420, 458, 478, 520, 580, 604, 648, 798, 817, 840, 875, 900, 918, 924, 950, 962, 966, 977, 1020, 1036, 1071, 1086, 1104, 1110, 1117, 1148, 1175, 1187, 1200, 1232, 1260, 1272, 1287, 1300, 1320, 1336, 1350, 1357, 1371, 1374, 1384, 1391, 1408, 1412, 1416, 1442, 1482, 1486, 1492, 1503, 1505, 1512, 1534, 1668, 1701, 2939, 2992, 3012, 3026, 3035, 3038, 3041, 3048, 3071, 3086, 3090, 3102, 3107, 3111, 3135, 3440, 3487, 3576, 3843
Zero-point energy: 756 kJ/mol
Entropy at 298.15 K (vibrations below 60 cm^-1 counted as 60): 486.6 J/(mol K)
Rotational constants (GHz): 1.078, 0.585, 0.422

32
C[C@H](/C=N/O)[C@@H]1CCCC[C@@H]1NN
N 0.9407 2.8629 -0.6974
H 2.8245 0.3063 -1.7469
C -1.7567 2.0604 1.3120
H -1.6065 3.1095 1.5636
H 0.8884 -2.2740 -1.8145
H -0.1687 -3.8725 -0.2076
N 1.6818 -0.3247 -0.2006
H 0.1675 -0.8208 1.9943
H 1.9038 3.9844 -1.8390
C -0.2077 2.3259 -0.5813
H -0.8464 -2.0077 -1.6832
H -2.0107 -2.4347 0.5973
N 2.6656 -0.5475 -1.2193
C -0.5203 1.4886 0.6174
C -0.7130 0.0099 0.2214
C 0.0383 -2.8442 0.0926
H 0.2600 0.1085 -1.6954
C -0.7784 -0.8965 1.4524
H 0.3301 1.5669 1.2993
H 3.5304 -0.7877 -0.7564
H -1.9782 1.5234 2.2311
H 1.0114 -2.8387 0.5867
H -1.6739 -0.0622 -0.3042
H -2.6282 1.9885 0.6592
H -0.9624 2.4714 -1.3536
H 1.7702 0.6296 0.1297
H -1.0458 -2.9743 1.9608
H -1.5673 -0.5573 2.1246
O 1.0293 3.5937 -1.8966
C -1.0244 -2.3510 1.0654
C 0.1004 -1.9486 -1.1377
C 0.3461 -0.4878 -0.7738

C[C@H]1N[C@@](F)(NO)N[C@@H]1[N+](=O)[O-], C4H9FN4O3

Harmonic vibrations (cm^-1): 30, 65, 94, 134, 160, 217, 258, 290, 304, 338, 364, 403, 427, 491, 517, 571, 605, 655, 689, 765, 775, 803, 876, 890, 924, 958, 988, 1010, 1088, 1112, 1145, 1162, 1192, 1275, 1286, 1330, 1337, 1375, 1384, 1399, 1408, 1416, 1427, 1471, 1502, 1505, 1518, 1619, 3040, 3046, 3097, 3130, 3135, 3526, 3573, 3582, 3834
Zero-point energy: 428 kJ/mol
Entropy at 298.15 K (vibrations below 60 cm^-1 counted as 60): 441.0 J/(mol K)
Rotational constants (GHz): 1.606, 0.707, 0.561

21
C[C@H]1N[C@@](F)(NO)N[C@@H]1[N+](=O)[O-]
C -0.5346 0.3397 -1.1385
F -1.9156 0.2846 -0.9021
H -0.3841 1.9533 0.0680
N -0.4010 0.8200 -2.4828
H -0.4800 -1.6798 -1.4580
O -0.5271 -2.2621 2.2127
H -1.6465 2.1460 -2.9824
N 0.0636 -0.9450 -1.0264
O -0.8237 2.1847 -2.4897
C 1.4578 0.5560 1.8777
H 1.3671 1.5677 2.2691
H 1.3067 -1.6605 0.5186
C 0.3485 -1.1708 0.3537
N -0.6341 -2.1406 1.0038
N 0.1130 1.0957 -0.1240
H 1.5418 -0.1323 2.7170
C 0.2499 0.2096 1.0358
H -0.6483 0.2136 1.6582
O -1.4086 -2.7499 0.2893
H 0.5934 0.8663 -2.6727
H 2.3616 0.5037 1.2726

COCc1noc(O)c1N(C#N)O/C(N)=N\O, C7H9N5O5

Harmonic vibrations (cm^-1): 29, 43, 66, 90, 99, 108, 121, 158, 182, 212, 222, 236, 244, 297, 315, 341, 352, 370, 400, 424, 471, 494, 528, 557, 576, 605, 622, 649, 680, 744, 752, 821, 836, 856, 904, 943, 973, 998, 1000, 1036, 1100, 1107, 1167, 1189, 1200, 1235, 1252, 1267, 1361, 1363, 1408, 1430, 1479, 1481, 1502, 1507, 1519, 1552, 1587, 1620, 1675, 1764, 2282, 2994, 3007, 3052, 3071, 3153, 3292, 3499, 3593, 3847
Zero-point energy: 490 kJ/mol
Entropy at 298.15 K (vibrations below 60 cm^-1 counted as 60): 540.3 J/(mol K)
Rotational constants (GHz): 0.557, 0.428, 0.311

26
COCc1noc(O)c1N(C#N)O/C(N)=N\O
C 1.1531 0.8017 1.4226
C 2.2625 -0.8238 0.4413
H -2.9603 -3.4683 -0.8820
O -2.4352 -2.6719 -0.7807
O 2.7806 -1.7960 -0.2685
C -0.0349 1.2485 -1.3351
O 2.8114 -0.5896 1.6200
O -0.7148 -0.8624 -0.8622
O -1.0846 1.4305 1.4053
H 2.1531 -2.0000 -1.0032
C -0.4756 -2.0111 -1.5503
C 1.2075 0.0241 0.2337
H 0.9561 -1.4200 -2.8325
H -2.1064 2.9428 2.3895
N 2.1009 0.4682 2.2531
H -1.7782 3.2316 0.6589
C 0.2003 1.9025 1.7322
H -2.9935 2.0296 1.1480
N -1.3157 -2.9639 -1.5733
C -2.0377 2.4750 1.4038
N -0.3596 2.2847 -1.7422
N 0.4247 0.0416 -0.9325
H 0.4477 2.7805 1.1230
H 0.2831 2.1768 2.7875
N 0.7681 -2.1733 -2.1820
H 0.7476 -3.0579 -2.6744